## Reaction energies (calculated, gas phase, 298.15 K, ±3 kJ/mol)

reaction	type	heat of reaction (kJ/mol)	ΔG (kJ/mol)
Clc1ccc(-c2ccc[nH]2)cc1 + ClCl -> Clc1ccc(-c2cc(Cl)c[nH]2)cc1 + Cl	chlorination of the aromatic ring	-113	-111
Clc1ccc(-c2ccc[nH]2)cc1 + O[N+](=O)[O-] -> O=[N+]([O-])c1ccc(-c2ccc(Cl)cc2)[nH]1 + O	nitration of the aromatic ring with nitric acid	-130	-123
C=CC(OC(C)=N)C(=O)OC + ClCl -> C=CC(OC(=N)CCl)C(=O)OC + Cl	chlorination of a saturated carbon	-108	-105
C=CC(OC(C)=N)C(=O)OC + O -> COC(=O)C(CCO)OC(C)=N	addition of water to the C=C bond	-39	9
N#CCCc1cccc(C=O)c1 + O -> NC(=O)CCc1cccc(C=O)c1	addition of water to the C≡N bond	-76	-29
N#CCCc1cccc(C=O)c1 + NO -> N#CCCc1cccc(C=NO)c1 + O	oxime formation	-52	-47
NC(=O)CSSCF + C -> CCSSCF + NC=O	exchange of groups with methane	29	19
NC(=O)CSSCF + C -> CC(N)=O + CSSCF	exchange of groups with methane	10	-5
CC(C)(C)C1CC(C(F)(F)F)OC1=O + ClCl -> CC(C)(C)C1(Cl)CC(C(F)(F)F)OC1=O + Cl	chlorination of a saturated carbon	-113	-110
CC(C)(C)C1CC(C(F)(F)F)OC1=O + ClCl -> CC(C)(C)C1C(=O)OC(C(F)(F)F)C1Cl + Cl	chlorination of a saturated carbon	-108	-105
COC(=O)CB(C)C + O -> CB(C)CC(=O)O + CO	hydrolysis of the C(=O)-O bond	20	15
COC(=O)CB(C)C + C -> CCB(C)C + COC=O	exchange of groups with methane	54	44